# Isomers (calculated, gas phase, 298.15 K, ±0.2 kcal/mol)

## C8H12O

| isomer | ΔH relative to the lowest isomer listed (kcal/mol) |
| --- | --- |
| C=C/C=C/C=C\CCO | 0.0 |
| C=C/C=C/C=C/CCO | 0.3 |
| C=C/C=C\C=C/CCO | 1.7 |
| C=C/C=C\C=C\CCO | 2.0 |

## C4H9NO3S2

| isomer | ΔH relative to the lowest isomer listed (kcal/mol) |
| --- | --- |
| CSC/C(=N\O)S(C)(=O)=O | 0.0 |
| CSC/C(=N/O)S(C)(=O)=O | 1.8 |